Molecules relaxed and distorted: computed positions (Å); atoms in the order of the SMILES, hydrogens last

CC(=O)OC(F)(F)F:

Relaxed:
11
positions
C 1.569 0.970 -0.031
C 0.633 -0.183 0.117
O 0.897 -1.308 0.399
O -0.665 0.254 -0.133
C -1.678 -0.660 -0.051
F -2.796 -0.012 -0.327
F -1.783 -1.180 1.161
F -1.535 -1.643 -0.925
H 1.482 1.381 -1.035
H 2.582 0.631 0.153
H 1.295 1.752 0.673

0.538 eV higher:
11
positions
C 1.569 0.970 -0.031
C 0.633 -0.183 0.117
O 0.897 -1.308 0.399
O -0.665 0.254 -0.133
C -1.678 -0.660 -0.051
F -2.796 -0.012 -0.327
F -1.783 -1.180 1.161
F -1.535 -1.643 -0.925
H 1.465 1.464 -1.235
H 2.582 0.631 0.153
H 1.295 1.752 0.673

C[S@@](=O)[C@H](C=O)/C=C\[SiH3]:

Relaxed:
19
positions
C 1.268 -1.269 1.549
S -0.466 -1.267 1.094
O -1.072 -0.093 1.762
C -0.261 -0.758 -0.697
C 0.235 -1.970 -1.439
O 1.404 -2.185 -1.655
C 0.596 0.449 -0.810
C 0.188 1.696 -0.528
Si -1.508 2.286 -0.023
H 1.634 -0.247 1.493
H 1.308 -1.629 2.574
H 1.826 -1.930 0.888
H -1.304 -0.565 -0.957
H -0.536 -2.694 -1.746
H 1.621 0.254 -1.100
H 0.947 2.468 -0.632
H -1.534 2.727 1.380
H -1.807 3.462 -0.871
H -2.539 1.266 -0.280

8.658 eV higher:
19
positions
C 1.214 -1.308 1.512
S -0.420 -1.384 1.093
O -0.943 -0.129 1.586
C -0.384 -0.748 -0.593
C 0.079 -1.942 -1.278
O 1.397 -2.000 -1.760
C 0.680 0.530 -0.999
C 0.160 1.719 -0.672
Si -1.302 2.470 -0.072
H 1.781 -0.221 1.512
H 1.077 -1.718 2.638
H 1.833 -2.115 0.826
H -1.073 -0.502 -0.823
H -0.432 -2.669 -1.744
H 1.517 0.158 -1.090
H 1.042 2.500 -0.716
H -1.276 2.730 1.417
H -1.808 3.668 -0.858
H -2.413 1.262 -0.300

C=CC[C@@H](O)/C=C/C1CCC1:

Relaxed:
27
positions
C 3.004 -2.425 0.891
C 1.674 -2.339 0.843
C 0.808 -2.132 2.046
C 0.285 -0.688 2.119
O 1.356 0.223 2.254
C -0.613 -0.372 0.954
C -0.457 0.665 0.132
C -1.337 0.971 -1.025
C -0.685 1.191 -2.416
C -1.727 2.298 -2.683
C -1.927 2.398 -1.156
H 3.594 -2.544 -0.006
H 3.533 -2.395 1.835
H 1.177 -2.368 -0.120
H -0.045 -2.813 2.022
H 1.377 -2.332 2.955
H -0.292 -0.591 3.041
H 2.008 -0.004 1.582
H -1.440 -1.059 0.796
H 0.363 1.353 0.314
H -2.136 0.231 -1.105
H -0.638 0.341 -3.093
H 0.313 1.613 -2.301
H -1.401 3.188 -3.215
H -2.613 1.895 -3.171
H -2.931 2.568 -0.771
H -1.247 3.129 -0.719

0.980 eV higher:
27
positions
C 3.004 -2.425 0.891
C 1.674 -2.339 0.843
C 0.808 -2.132 2.046
C 0.285 -0.688 2.119
O 1.356 0.223 2.254
C -0.613 -0.372 0.954
C -0.457 0.665 0.132
C -1.337 0.971 -1.025
C -0.685 1.191 -2.416
C -1.727 2.298 -2.683
C -1.927 2.398 -1.156
H 3.594 -2.544 -0.006
H 3.533 -2.395 1.835
H 1.177 -2.368 -0.120
H -0.045 -2.813 2.022
H 1.377 -2.332 2.955
H -0.292 -0.591 3.041
H 2.008 -0.004 1.582
H -1.440 -1.059 0.796
H 0.363 1.353 0.314
H -2.136 0.231 -1.105
H -0.638 0.341 -3.093
H 0.313 1.613 -2.301
H -1.401 3.188 -3.215
H -2.879 1.774 -3.318
H -2.931 2.568 -0.771
H -1.247 3.129 -0.719

C#CCCC(=O)/C=C\Oc1ccccc1:

5.312 eV higher:
27
positions
C 4.779 0.677 -0.176
C 4.266 -0.319 -0.089
C 3.386 -1.459 0.154
C 2.017 -1.267 0.233
C 1.107 -2.534 0.548
O 1.882 -3.512 0.760
C -0.241 -2.386 0.665
C -1.233 -1.360 0.630
O -0.751 -0.112 0.385
C -1.639 0.919 -0.093
C -2.552 0.535 -0.944
C -3.435 1.577 -1.354
C -3.401 2.735 -0.734
C -2.365 3.091 0.147
C -1.498 2.109 0.434
H 5.437 1.497 -0.536
H 3.936 -2.034 1.142
H 3.559 -2.307 -0.630
H 1.691 -0.537 1.123
H 1.559 -0.823 -0.548
H -0.797 -3.484 0.746
H -2.113 -1.483 0.649
H -2.735 -0.512 -1.382
H -4.193 1.244 -2.075
H -3.934 3.661 -1.144
H -2.194 4.030 0.511
H -0.630 2.298 1.150

Relaxed:
27
positions
C 4.764 0.741 -0.282
C 4.184 -0.291 -0.049
C 3.448 -1.522 0.229
C 1.949 -1.260 0.321
C 1.174 -2.529 0.587
O 1.745 -3.596 0.732
C -0.298 -2.490 0.668
C -1.113 -1.432 0.568
O -0.675 -0.159 0.430
C -1.586 0.787 0.003
C -2.569 0.499 -0.933
C -3.430 1.515 -1.339
C -3.298 2.799 -0.825
C -2.295 3.072 0.100
C -1.435 2.066 0.521
H 5.284 1.642 -0.489
H 3.803 -1.963 1.158
H 3.647 -2.255 -0.552
H 1.728 -0.541 1.111
H 1.575 -0.803 -0.596
H -0.766 -3.449 0.838
H -2.189 -1.544 0.638
H -2.648 -0.491 -1.358
H -4.196 1.298 -2.070
H -3.967 3.583 -1.149
H -2.182 4.069 0.500
H -0.652 2.254 1.240

O=C(CF)SCCO:

0.285 eV higher:
15
positions
O 1.293 -0.909 -0.346
C 1.005 0.193 -0.761
C 2.036 1.134 -1.258
F 1.572 2.269 -1.806
S -0.605 0.891 -0.764
C -1.508 -0.498 -0.050
C -1.539 -0.498 1.469
O -0.259 -0.504 2.058
H 2.562 0.550 -2.163
H 2.814 1.288 -0.560
H -2.521 -0.427 -0.444
H -1.053 -1.411 -0.431
H -2.044 0.396 1.834
H -2.123 -1.369 1.788
H 0.319 -1.050 1.517

Relaxed:
15
positions
O 1.293 -0.909 -0.346
C 1.005 0.193 -0.761
C 2.084 1.081 -1.341
F 1.572 2.269 -1.806
S -0.605 0.891 -0.764
C -1.508 -0.498 -0.050
C -1.539 -0.498 1.469
O -0.259 -0.504 2.058
H 2.562 0.550 -2.163
H 2.814 1.288 -0.560
H -2.521 -0.427 -0.444
H -1.053 -1.411 -0.431
H -2.044 0.396 1.834
H -2.123 -1.369 1.788
H 0.319 -1.050 1.517

Nc1ccc([C@H]2C=C[C@@H](CCl)C=C2)cc1:

4.863 eV higher:
29
positions
N 2.319 -0.618 4.345
C 1.848 -0.311 2.930
C 0.598 -0.579 2.519
C 0.265 -0.251 1.224
C 1.211 0.284 0.279
C 0.756 0.514 -1.247
C 0.312 -0.685 -1.829
C -0.929 -0.974 -2.354
C -2.081 0.153 -2.392
C -3.382 -0.526 -1.630
Cl -4.710 0.462 -1.865
C -1.611 1.270 -1.769
C -0.442 1.555 -1.107
C 2.449 0.493 0.543
C 2.921 0.182 1.930
H 1.665 -0.560 4.945
H 3.241 -0.238 4.632
H -0.121 -0.923 3.335
H -0.750 -0.382 0.920
H 1.578 1.011 -1.510
H 0.905 -1.453 -2.032
H -1.304 -1.973 -2.734
H -2.374 0.326 -3.483
H -3.161 -0.672 -0.579
H -3.496 -1.495 -2.169
H -2.339 2.214 -1.676
H -0.274 2.455 -0.717
H 3.165 0.859 -0.019
H 3.823 0.282 2.369

Relaxed:
29
positions
N 2.346 -0.673 4.191
C 1.930 -0.329 2.900
C 0.601 -0.518 2.509
C 0.204 -0.236 1.212
C 1.110 0.238 0.264
C 0.662 0.526 -1.157
C 0.256 -0.743 -1.850
C -0.943 -0.949 -2.393
C -2.048 0.068 -2.391
C -3.274 -0.548 -1.719
Cl -4.721 0.487 -1.901
C -1.638 1.347 -1.728
C -0.438 1.548 -1.184
C 2.432 0.420 0.660
C 2.843 0.141 1.958
H 1.616 -0.628 4.882
H 3.168 -0.183 4.501
H -0.117 -0.891 3.227
H -0.830 -0.386 0.928
H 1.531 0.940 -1.680
H 1.002 -1.529 -1.887
H -1.156 -1.899 -2.869
H -2.337 0.278 -3.427
H -3.110 -0.680 -0.653
H -3.524 -1.505 -2.169
H -2.380 2.135 -1.696
H -0.219 2.497 -0.711
H 3.157 0.787 -0.057
H 3.877 0.286 2.241